Calculated geometry (isolated molecules, Å, at the energy minimum)

30
C15H13ClO
C -2.361 0.655 2.230
O -3.064 1.373 2.911
H -3.223 2.760 0.876
H 4.115 0.565 0.400
C 0.211 -0.237 -2.010
H -0.754 -0.735 2.699
C -2.539 2.173 0.280
C 2.721 -2.461 -0.203
H -2.611 3.445 -1.441
H 0.917 -2.781 -1.325
H 2.873 -3.512 -0.007
C -1.828 -0.635 2.830
H -0.664 -0.653 0.508
C 3.623 -1.523 0.284
H 4.479 -1.842 0.861
C 2.318 0.237 -0.719
C -2.193 2.548 -1.007
Cl -2.598 -2.042 2.050
H -0.323 -1.111 -2.391
C 1.619 -2.047 -0.949
C -0.741 0.618 -1.206
C 3.418 -0.170 0.024
H -1.029 2.074 -2.749
H 2.156 1.290 -0.912
C 1.407 -0.698 -1.217
C -1.298 1.774 -1.744
H 0.544 0.331 -2.881
C -1.096 0.247 0.090
C -1.989 1.014 0.834
H -2.090 -0.657 3.881

Structure: O=C(CCl)c1cccc(Cc2ccccc2)c1

18
C4H9NO2S2
O -2.166 1.481 0.986
C -0.421 0.223 2.442
H -0.144 -1.109 -3.210
C 0.913 -0.957 -1.477
O -1.533 -0.835 0.348
C 0.138 1.116 -0.160
H 1.807 -1.068 -2.089
H 0.793 -1.894 -0.922
H -0.083 1.184 2.818
N -0.225 -0.634 -2.324
H -1.083 -0.939 -1.883
C 1.213 0.111 -0.442
S 2.627 0.141 0.355
H -1.207 -0.182 3.075
H 0.401 -0.479 2.353
H -0.382 1.387 -1.081
S -1.174 0.458 0.864
H 0.526 1.995 0.347

Structure: CS(=O)(=O)CC(=S)CN

33
C11H21N
H -1.701 1.356 -1.878
H -2.342 1.868 1.699
C -2.213 -0.403 0.186
C -1.341 1.466 1.545
H -3.208 -0.085 0.503
C 0.172 0.384 -0.203
C 1.108 -0.241 0.889
C 1.416 -2.332 -0.473
H -1.148 0.754 2.348
H 1.398 1.887 -1.347
H -0.637 2.292 1.646
C -1.767 1.794 -0.883
C 0.263 -1.844 -1.340
C 1.205 1.531 -0.334
H -2.806 2.062 -0.688
H 0.952 2.384 0.291
H -1.177 2.712 -0.869
H 0.343 -2.243 -2.352
C 1.277 -1.749 0.927
H -0.673 -2.222 -0.926
H 2.364 -2.026 -0.923
H 2.915 1.096 1.074
C 2.260 0.631 0.341
H -2.300 -0.846 -0.804
H 2.872 0.098 -0.385
C -1.271 0.801 0.169
H 0.939 -0.070 -2.040
H 1.418 -3.423 -0.433
H 0.826 0.129 1.874
H 2.142 -2.005 1.544
H 0.403 -2.200 1.408
H -1.871 -1.167 0.887
N 0.179 -0.389 -1.455

Structure: CC(C)(C)[C@@]12CC[C@@H]1CCCN2

33
C11H21N
H 1.167 -2.290 0.828
C 0.935 0.080 1.812
H 1.808 -0.347 1.322
H 0.527 2.746 -0.311
H 1.294 0.716 2.623
H 0.360 -0.729 2.261
H -2.217 0.650 -1.690
N -1.435 -0.972 0.332
C 0.100 0.935 0.852
H -0.486 2.227 2.483
H -1.357 -2.742 -0.797
H 1.857 1.578 -0.275
H 2.103 -0.882 -0.766
H -1.647 0.944 2.184
H -1.496 2.118 -0.997
C -0.652 0.114 -0.254
C 1.236 -1.407 -1.170
H -1.572 -0.844 1.322
C -0.864 -2.313 0.077
H -1.143 -2.949 0.918
H 0.699 1.559 -2.121
H 1.488 2.546 1.147
H -0.681 -1.114 -1.915
H 0.873 -3.441 -0.447
H -0.317 0.729 -3.308
C 0.667 -2.418 -0.129
H 1.566 -1.924 -2.072
C -0.097 0.834 -2.247
C 1.043 2.012 0.306
C -0.969 1.645 1.697
C 0.087 -0.477 -1.467
C -1.303 1.091 -1.297
H -1.571 2.326 1.098

Structure: CC(C)(C)[C@@]12CC[C@H]1CCCN2

22
C8H13N
H -1.934 -0.131 1.835
C -0.088 2.299 1.105
H -0.390 -1.844 2.475
H -0.675 -1.313 -1.435
H 1.834 -1.208 -1.198
H 0.581 1.210 -2.166
C -0.158 -0.394 -1.145
H 1.619 0.126 -0.068
H -0.898 2.432 -0.814
H 0.142 1.689 1.968
H 1.791 -1.880 1.288
C -0.261 -1.346 1.521
N -0.003 0.404 -2.359
C -0.677 1.783 0.026
H 0.696 -2.764 0.256
H -2.076 0.342 -0.590
C 0.899 -1.771 0.669
C -1.132 -0.402 1.158
H 0.169 3.348 1.149
C 1.150 -0.781 -0.463
C -1.075 0.338 -0.148
H 0.487 -0.138 -3.060

Structure: C=C[C@@H]1C=CCC[C@@H]1N

22
C8H13N
H -3.120 -0.431 -1.146
H -1.944 1.483 -2.203
H 1.498 1.849 0.656
H 1.328 -1.033 1.898
C -2.330 0.039 -0.558
H 0.449 1.479 -2.067
H -2.114 -1.473 0.972
H 3.838 1.188 0.579
C 0.659 0.082 -0.360
C -1.518 -1.018 0.178
C 1.784 0.908 0.195
H -0.542 0.464 1.364
H -1.227 -1.818 -0.505
C 3.068 0.557 0.159
C -0.126 0.873 -1.377
N 0.462 -1.419 1.543
H -0.089 -1.701 2.344
H 3.379 -0.374 -0.298
C -0.253 -0.414 0.765
H 1.092 -0.802 -0.839
H -2.837 0.694 0.158
C -1.458 0.868 -1.456

Structure: C=C[C@@H]1C=CCC[C@H]1N